Conformers, calculated (gas phase, atoms numbered as in the SMILES, hydrogens last, ±0.4 kJ/mol)

CS[C@H]1C[C@@]2(C(=O)OCS)CC[C@H](C)CN[C@@]2(C(C)=O)C1

conformer: shape | energy above the lowest (kJ/mol)
1: C1-S2-C3-C4 175°; C4-C5-C6-O7 -137°; C5-C6-O8-C9 179°; C6-O8-C9-S10 -78°; O8-C9-S10-H30 80° | 0.0
2: C1-S2-C3-C4 173°; C4-C5-C6-O7 -141°; C5-C6-O8-C9 176°; C6-O8-C9-S10 -78°; O8-C9-S10-H30 -79° | 2.7
3: C1-S2-C3-C4 66°; C4-C5-C6-O7 -133°; C5-C6-O8-C9 178°; C6-O8-C9-S10 -78°; O8-C9-S10-H30 80° | 6.1
4: C1-S2-C3-C4 174°; C4-C5-C6-O7 25°; C5-C6-O8-C9 175°; C6-O8-C9-S10 -173°; O8-C9-S10-H30 77° | 8.5
5: C1-S2-C3-C4 -63°; C4-C5-C6-O7 111°; C5-C6-O8-C9 179°; C6-O8-C9-S10 -79°; O8-C9-S10-H30 79° | 9.7

CS[C@H]1C[C@]2(NO)C[C@H](CN)CN[C@@]2(NN)[C@H]1NC(C)=O

1: C1-S2-C3-C4 68°; C4-C5-N6-O7 -176°; C5-N6-O7-H29 -61°; C8-C9-C10-N11 -63°; C9-C10-N11-H35 151°; hydrogen bond O7-H···N13 1.91 Å | 0.0
2: C1-S2-C3-C4 166°; C4-C5-N6-O7 29°; C5-N6-O7-H29 -121°; C8-C9-C10-N11 62°; C9-C10-N11-H35 56°; C4 on C5 equatorial; N6 on C5 axial; C10 on C9 equatorial; N15 on C14 axial; C17 on C14 equatorial; hydrogen bond N6-H···N13 2.18 Å; hydrogen bond N18-H···O7 2.01 Å | 7.1
3: C1-S2-C3-C4 -46°; C4-C5-N6-O7 -79°; C5-N6-O7-H29 129°; C8-C9-C10-N11 64°; C9-C10-N11-H35 -69°; C4 on C5 equatorial; N6 on C5 axial; C10 on C9 equatorial; N15 on C14 axial; C17 on C14 equatorial | 8.9
4: C1-S2-C3-C4 72°; C4-C5-N6-O7 -57°; C5-N6-O7-H29 106°; C8-C9-C10-N11 62°; C9-C10-N11-H35 69°; C4 on C5 equatorial; N6 on C5 axial; C10 on C9 equatorial; N15 on C14 axial; C17 on C14 equatorial | 13.0
5: C1-S2-C3-C4 72°; C4-C5-N6-O7 -68°; C5-N6-O7-H29 112°; C8-C9-C10-N11 174°; C9-C10-N11-H35 -69°; C4 on C5 equatorial; N6 on C5 axial; C10 on C9 equatorial; N15 on C14 axial; C17 on C14 equatorial | 19.3

CS[C@H]1C[C@]2(S(N)(=O)=O)[C@H](CO)NS[C@@]12NN

1: C1-S2-C3-C4 177°; C4-C5-S6-N7 104°; C5-S6-N7-H24 61°; C5-C10-C11-O12 -160°; C10-C11-O12-H29 -61° | 0.0
2: C1-S2-C3-C4 178°; C4-C5-S6-N7 114°; C5-S6-N7-H24 -64°; C5-C10-C11-O12 -119°; C10-C11-O12-H29 -171°; hydrogen bond N13-H···O12 2.04 Å; hydrogen bond N16-H···O12 2.06 Å | 3.6
3: C1-S2-C3-C4 142°; C4-C5-S6-N7 -70°; C5-S6-N7-H24 105°; C5-C10-C11-O12 177°; C10-C11-O12-H29 -69° | 12.4
4: C1-S2-C3-C4 55°; C4-C5-S6-N7 117°; C5-S6-N7-H24 -63°; C5-C10-C11-O12 -103°; C10-C11-O12-H29 61°; hydrogen bond N13-H···O12 2.11 Å | 18.7
5: C1-S2-C3-C4 -150°; C4-C5-S6-N7 -23°; C5-S6-N7-H24 102°; C5-C10-C11-O12 72°; C10-C11-O12-H29 -178° | 23.0

CS[C@H]1C[C@@]2(S(N)(=O)=O)[C@H](CO)NS[C@]12NN

1: C1-S2-C3-C4 167°; C4-C5-S6-N7 75°; C5-S6-N7-H24 -138°; C5-C10-C11-O12 -67°; C10-C11-O12-H29 -34°; hydrogen bond N7-H···O12 2.01 Å; hydrogen bond O12-H···O9 2.19 Å | 0.0
2: C1-S2-C3-C4 76°; C4-C5-S6-N7 -171°; C5-S6-N7-H24 -55°; C5-C10-C11-O12 -64°; C10-C11-O12-H29 81°; hydrogen bond N7-H···O12 1.97 Å; hydrogen bond O12-H···O8 1.96 Å | 4.0
3: C1-S2-C3-C4 174°; C4-C5-S6-N7 -172°; C5-S6-N7-H24 95°; C5-C10-C11-O12 169°; C10-C11-O12-H29 -178° | 17.3
4: C1-S2-C3-C4 166°; C4-C5-S6-N7 61°; C5-S6-N7-H24 71°; C5-C10-C11-O12 53°; C10-C11-O12-H29 66°; hydrogen bond N7-H···O12 2.06 Å | 21.2
5: C1-S2-C3-C4 -172°; C4-C5-S6-N7 67°; C5-S6-N7-H24 47°; C5-C10-C11-O12 53°; C10-C11-O12-H29 61°; hydrogen bond N7-H···O12 2.07 Å; hydrogen bond N13-H···O8 2.13 Å | 26.1